Geometry and vibrations, calculated (gas phase, Å, at the energy minimum):

C=CC/C=C/C=C/C=C\NC(C)=O, C11H15NO:

28
C=CC/C=C/C=C/C=C\NC(C)=O
C -5.78 -2.41 -0.37
C -4.69 -1.84 0.13
C -4.07 -0.59 -0.41
C -2.69 -0.84 -0.94
C -1.57 -0.29 -0.45
C -0.25 -0.56 -0.96
C 0.88 -0.00 -0.48
C 2.20 -0.28 -1.00
C 3.35 0.25 -0.57
N 3.47 1.17 0.47
C 4.68 1.67 0.87
C 4.63 2.62 2.04
O 5.73 1.36 0.34
H -6.31 -1.98 -1.21
H -6.19 -3.32 0.05
H -4.18 -2.30 0.97
H -4.70 -0.19 -1.21
H -4.01 0.17 0.37
H -2.61 -1.54 -1.76
H -1.64 0.41 0.38
H -0.17 -1.25 -1.79
H 0.78 0.69 0.36
H 2.26 -0.98 -1.83
H 4.30 0.00 -1.01
H 2.65 1.48 0.96
H 4.95 2.09 2.94
H 3.63 3.03 2.21
H 5.33 3.43 1.86

Vibrational wavenumbers, cm⁻¹: 22, 29, 37, 46, 64, 82, 104, 143, 156, 196, 220, 269, 278, 372, 393, 428, 462, 475, 518, 546, 606, 624, 661, 687, 779, 818, 873, 905, 937, 945, 949, 976, 977, 1001, 1012, 1020, 1057, 1059, 1079, 1131, 1166, 1194, 1230, 1252, 1266, 1291, 1304, 1322, 1327, 1338, 1355, 1404, 1428, 1456, 1477, 1480, 1496, 1520, 1645, 1686, 1694, 1704, 1768, 3027, 3056, 3074, 3128, 3133, 3134, 3140, 3141, 3148, 3154, 3160, 3186, 3236, 3237, 3661
Zero-point energy: 147.8 kcal/mol
Entropy at 298.15 K (vibrations below 60 cm^-1 counted as 60): 524.8 J/(mol K)
Rotational constants (GHz): 2.926, 0.172, 0.166

C=CC/C=C/C=C\C=C/NC(C)=O, C11H15NO:

28
C=CC/C=C/C=C\C=C/NC(C)=O
C -1.05 0.47 -6.17
C -1.18 0.69 -4.86
C -1.48 -0.38 -3.85
C -0.36 -0.56 -2.88
C -0.44 -0.35 -1.56
C 0.68 -0.52 -0.66
C 0.68 -0.32 0.67
C -0.45 0.10 1.47
C -0.42 0.29 2.81
N 0.69 0.09 3.62
C 0.66 0.30 4.98
C 1.96 0.05 5.69
O -0.34 0.67 5.55
H -1.18 -0.52 -6.59
H -0.82 1.27 -6.85
H -1.03 1.69 -4.47
H -1.67 -1.32 -4.38
H -2.39 -0.13 -3.30
H 0.60 -0.86 -3.30
H -1.40 -0.04 -1.14
H 1.61 -0.83 -1.13
H 1.62 -0.50 1.18
H -1.39 0.29 0.98
H -1.29 0.61 3.36
H 1.55 -0.22 3.21
H 2.42 1.01 5.91
H 1.76 -0.45 6.63
H 2.66 -0.54 5.10

Vibrational wavenumbers, cm⁻¹: 15, 17, 30, 51, 55, 85, 118, 129, 150, 169, 224, 266, 328, 374, 399, 427, 477, 488, 546, 564, 609, 625, 664, 726, 763, 794, 847, 902, 937, 944, 955, 965, 979, 1002, 1002, 1019, 1025, 1057, 1073, 1115, 1146, 1193, 1238, 1256, 1268, 1286, 1300, 1320, 1334, 1338, 1390, 1407, 1456, 1470, 1479, 1481, 1497, 1519, 1629, 1685, 1695, 1697, 1769, 3027, 3056, 3074, 3134, 3138, 3141, 3142, 3154, 3160, 3160, 3167, 3206, 3236, 3236, 3661
Zero-point energy: 147.9 kcal/mol
Entropy at 298.15 K (vibrations below 60 cm^-1 counted as 60): 523.1 J/(mol K)
Rotational constants (GHz): 3.801, 0.174, 0.170

C=CC/C=C/C=C\C=C\NC(C)=O, C11H15NO:

28
C=CC/C=C/C=C\C=C\NC(C)=O
C -1.52 -1.50 -5.77
C -1.30 -1.44 -4.46
C -0.08 -0.82 -3.83
C -0.44 0.37 -2.99
C -0.24 0.45 -1.67
C -0.61 1.60 -0.87
C -0.43 1.74 0.46
C 0.17 0.77 1.35
C 0.30 1.00 2.66
N 0.87 0.09 3.55
C 0.99 0.35 4.89
C 1.59 -0.77 5.70
O 0.61 1.39 5.39
H -2.42 -1.94 -6.18
H -0.80 -1.10 -6.48
H -2.04 -1.83 -3.78
H 0.61 -0.52 -4.63
H 0.43 -1.56 -3.21
H -0.91 1.20 -3.51
H 0.22 -0.40 -1.17
H -1.08 2.42 -1.41
H -0.76 2.66 0.92
H 0.51 -0.18 0.94
H -0.03 1.91 3.13
H 1.20 -0.79 3.20
H 2.24 -0.34 6.46
H 2.14 -1.48 5.10
H 0.79 -1.29 6.22

Vibrational wavenumbers, cm⁻¹: 23, 35, 38, 50, 71, 82, 120, 130, 160, 181, 233, 277, 292, 361, 376, 407, 473, 494, 515, 523, 603, 623, 658, 699, 772, 846, 855, 902, 936, 944, 952, 957, 986, 1006, 1008, 1020, 1057, 1060, 1072, 1136, 1180, 1207, 1236, 1248, 1262, 1294, 1304, 1313, 1319, 1335, 1348, 1406, 1443, 1456, 1478, 1480, 1496, 1532, 1636, 1686, 1697, 1701, 1767, 3025, 3056, 3072, 3133, 3139, 3141, 3147, 3153, 3155, 3160, 3164, 3174, 3217, 3236, 3645
Zero-point energy: 147.8 kcal/mol
Entropy at 298.15 K (vibrations below 60 cm^-1 counted as 60): 524.1 J/(mol K)
Rotational constants (GHz): 2.460, 0.180, 0.170

C=CC/C=C/C=C/C=C/OC(C)=O, C11H14O2:

27
C=CC/C=C/C=C/C=C/OC(C)=O
C -0.08 -2.67 -5.80
C -0.19 -2.69 -4.47
C 0.94 -2.39 -3.52
C 0.68 -1.17 -2.70
C 0.55 -1.17 -1.37
C 0.29 0.02 -0.58
C 0.16 0.02 0.76
C -0.10 1.21 1.54
C -0.22 1.18 2.87
O -0.47 2.34 3.55
C -0.58 2.25 4.91
C -0.85 3.60 5.49
O -0.46 1.22 5.52
H 0.87 -2.45 -6.28
H -0.93 -2.87 -6.43
H -1.15 -2.90 -4.01
H 1.10 -3.24 -2.85
H 1.86 -2.26 -4.10
H 0.56 -0.24 -3.24
H 0.66 -2.10 -0.82
H 0.19 0.96 -1.12
H 0.26 -0.91 1.30
H -0.20 2.16 1.02
H -0.13 0.29 3.47
H -1.78 4.00 5.08
H -0.05 4.29 5.23
H -0.93 3.52 6.57

Vibrational wavenumbers, cm⁻¹: 22, 36, 49, 56, 75, 79, 115, 140, 155, 199, 223, 259, 287, 366, 378, 410, 426, 464, 551, 559, 597, 661, 670, 805, 846, 885, 905, 926, 935, 936, 949, 975, 1010, 1019, 1020, 1068, 1071, 1126, 1132, 1172, 1188, 1226, 1257, 1261, 1291, 1310, 1320, 1324, 1327, 1330, 1383, 1411, 1456, 1480, 1480, 1487, 1645, 1688, 1698, 1705, 1818, 3026, 3068, 3073, 3135, 3140, 3141, 3142, 3144, 3150, 3153, 3176, 3186, 3227, 3236
Zero-point energy: 139.6 kcal/mol
Entropy at 298.15 K (vibrations below 60 cm^-1 counted as 60): 521.0 J/(mol K)
Rotational constants (GHz): 4.912, 0.154, 0.152